## (BaO)9 clusters by shape (from a machine-learned potential, ±1.7 kJ/mol), calculated

| shape | neighbours per atom | length × width × height (Å) | energy above the lowest of the shapes tried (kJ/mol) |
| --- | --- | --- | --- |
| block of 2 × 3 × 3 atoms | 3.7 | 5.4 × 5.4 × 2.8 | 0 |
| stack of 3 rings of 6 atoms | 3.3 | 5.2 × 5.2 × 4.7 | 32 |

Lowest (Å):
atom,x,y,z
Ba,0.131,0.333,0.327
O,0.324,0.280,2.855
Ba,0.139,0.331,5.385
O,0.311,2.862,0.276
Ba,0.100,2.860,2.858
O,0.319,2.860,5.438
Ba,0.112,5.390,0.330
O,0.305,5.441,2.859
Ba,0.121,5.387,5.388
O,2.408,0.413,0.395
Ba,2.880,0.192,2.851
O,2.416,0.411,5.309
Ba,2.865,2.872,0.174
O,2.765,2.870,2.853
Ba,2.874,2.869,5.530
O,2.390,5.327,0.398
Ba,2.859,5.549,2.854
O,2.398,5.324,5.311

* * *

## (BeS)5 clusters by shape (±0.4 kcal/mol)

| shape | neighbours per atom | length × width × height (Å) | energy above the lowest (kcal/mol) |
| --- | --- | --- | --- |
| flat sheet | 2.6 | 7.3 × 2.9 × 0.6 | 27.8 |
| irregular | 2.8 | 3.5 × 3.3 × 3.3 | 0.0 |
| flat ring | 2.0 | 6.1 × 5.8 × 0.0 | 23.3 |

Lowest (Å):
Be -0.695 -0.189 0.936
Be 0.888 -1.910 -0.633
S -1.098 0.827 -0.824
S 0.339 -1.559 -2.553
Be -1.128 -1.149 -1.235
Be 1.599 0.215 1.352
S 0.225 0.572 2.520
S 2.313 -0.421 -0.328
S -0.794 -2.202 0.455
Be 0.682 0.138 -1.499

* * *

## (CdSe)12 clusters by shape (machine-learned potential, ±0.017 eV)

shape                         neighbours per atom  length × width × height (Å)  energy above the lowest of the shapes tried (eV)
hollow cage                   3.0                  7.3 × 7.2 × 7.2              0.00
block of 2 × 2 × 6 atoms      3.7                  13.2 × 3.2 × 3.2             3.55
stack of 3 rings of 8 atoms   3.3                  6.7 × 6.6 × 5.7              2.19
stack of 4 rings of 6 atoms   3.5                  8.3 × 5.8 × 5.0              1.51
stack of 2 rings of 12 atoms  3.0                  9.6 × 9.6 × 3.1              4.43

Lowest (Å):
Se (0.54, 0.26, 4.24); Cd (0.07, -1.97, 2.96); Cd (2.51, 0.12, 2.52); Se (2.56, -2.48, 2.37); Cd (-0.99, 1.77, 2.92); Se (-2.08, -3.03, 2.20); Cd (-3.22, -0.90, 1.20); Se (-3.44, 1.44, 2.09); Se (3.66, 1.90, 1.16); Se (-0.52, 3.95, 1.56); Cd (1.54, 3.19, 0.34); Cd (2.31, -2.71, -0.12); Cd (3.23, 0.90, -1.22); Se (3.45, -1.44, -2.10); Cd (-1.54, -3.19, -0.35); Se (0.52, -3.95, -1.57); Se (-3.65, -1.90, -1.17); Cd (-2.31, 2.71, 0.11); Se (-2.56, 2.48, -2.38); Cd (-2.50, -0.13, -2.54); Se (2.08, 3.03, -2.21); Cd (-0.07, 1.97, -2.97); Cd (0.99, -1.77, -2.94); Se (-0.53, -0.26, -4.25)

* * *

## (NaF)10 clusters by shape (from a machine-learned potential, ±1.7 kJ/mol)

| shape | neighbours per atom | length × width × height (Å) | energy above the lowest of the shapes tried (kJ/mol) |
| --- | --- | --- | --- |
| block of 2 × 2 × 5 atoms | 3.6 | 8.7 × 2.3 × 2.3 | 0 |
| stack of 2 rings of 10 atoms | 3.0 | 6.9 × 6.6 × 2.3 | 100 |
| hollow cage | 3.0 | 6.4 × 5.8 × 4.7 | 72 |

Lowest (Å):
Na 0.118 0.080 0.232
F 0.018 -0.026 2.374
Na 0.055 0.010 4.536
F 0.003 -0.028 6.697
Na 0.088 0.073 8.839
F 0.041 2.216 0.207
Na 0.013 2.242 2.372
F -0.005 2.255 4.538
Na 0.004 2.239 6.704
F 0.019 2.211 8.869
F 2.255 0.059 0.206
Na 2.284 0.026 2.371
F 2.298 0.006 4.542
Na 2.268 0.020 6.713
F 2.226 0.049 8.878
Na 2.179 2.196 0.236
F 2.280 2.293 2.380
Na 2.240 2.249 4.543
F 2.269 2.286 6.707
Na 2.157 2.185 8.850

* * *

## BeS clusters by size (errors not measured)

| units | neighbours per atom | mean bond (Å) | binding energy per unit, from single units (eV) |
| --- | --- | --- | --- |
| 2 | 2.0 | 1.91 | 2.98 |
| 3 | 2.0 | 1.89 | 3.80 |
| 4 | 3.0 | 2.03 | 4.06 |
| 5 | 2.8 | 2.02 | 4.13 |
| 6 | 3.0 | 2.02 | 4.43 |
| 8 | 3.0 | 2.02 | 4.58 |

* * *

## CsF clusters by size (errors not measured)

| units | neighbours per atom | mean bond (Å) | binding energy per unit, from single units (eV) |
| --- | --- | --- | --- |
| 2 | 2.0 | 2.59 | 0.88 |
| 3 | 2.3 | 2.67 | 1.02 |
| 4 | 3.0 | 2.72 | 1.33 |
| 5 | 3.0 | 2.74 | 1.30 |
| 6 | 3.3 | 2.77 | 1.42 |
| 8 | 3.5 | 2.79 | 1.48 |